Bond dissociation enthalpies of O=CC=COCS, calculated (isolated molecules, 298.15 K, machine-learned potential, ±1.8 kJ/mol)

bond: radicals formed | bond dissociation enthalpy (kJ/mol)
- C-H: O=C[C]=COCS + [H] (hydrogen atom) | 472
- C-H: O=CC=[C]OCS + [H] (hydrogen atom) | 460
- C-O: [CH]=CC=O + [O]CS | 428
- C-C: [CH]=O (formyl radical) + [CH]=COCS | 417
- C-H: O=CC=CO[CH]S + [H] (hydrogen atom) | 401
- C-H: O=[C]C=COCS + [H] (hydrogen atom) | 375
- S-H: O=CC=COC[S] + [H] (hydrogen atom) | 364
- C-S: [CH2]OC=CC=O + [SH] (sulfanyl radical) | 306
- C-O: [O]C=CC=O + [CH2]S | 255